Geometry and vibrations, computed (gas phase, Å, at the energy minimum)

CO[C@@]1(O)[C@@H](CNC(=O)CNO)[C@H](N(C)C)C[C@H]1N(C)C, C13H28N4O4

Frequencies (harmonic, cm-1): 15, 36, 53, 69, 74, 82, 94, 101, 116, 134, 160, 167, 184, 194, 220, 232, 240, 256, 269, 272, 280, 296, 308, 328, 344, 353, 366, 374, 395, 433, 440, 457, 469, 481, 523, 534, 551, 567, 620, 634, 651, 673, 709, 734, 750, 830, 860, 882, 891, 944, 961, 978, 988, 1020, 1053, 1068, 1069, 1071, 1073, 1086, 1093, 1098, 1102, 1119, 1122, 1128, 1145, 1155, 1180, 1188, 1190, 1198, 1214, 1224, 1231, 1241, 1260, 1273, 1283, 1300, 1304, 1316, 1319, 1343, 1351, 1355, 1362, 1382, 1404, 1405, 1421, 1443, 1445, 1454, 1468, 1470, 1473, 1476, 1483, 1489, 1492, 1496, 1498, 1503, 1505, 1510, 1514, 1523, 1523, 1529, 1537, 1553, 1762, 2891, 2933, 2941, 2947, 2948, 3042, 3043, 3048, 3062, 3071, 3079, 3083, 3087, 3090, 3091, 3114, 3118, 3120, 3124, 3134, 3140, 3140, 3151, 3171, 3505, 3629, 3666, 3729
Zero-point energy: 1136.2 kJ/mol
Entropy at 298.15 K (vibrations below 60 cm^-1 counted as 60): 662.1 J/(mol K)
Rotational constants (GHz): 0.370, 0.257, 0.189

49
CO[C@@]1(O)[C@@H](CNC(=O)CNO)[C@H](N(C)C)C[C@H]1N(C)C C13H28N4O4
C 1.9841 -2.3993 -0.5442
O 0.8338 -1.8405 0.0857
C 0.4404 -0.5485 -0.3068
O 0.2748 -0.4739 -1.7050
C -0.8371 -0.2520 0.4950
C -1.8598 -1.3754 0.5694
N -2.3337 -1.7886 -0.7391
C -3.1540 -0.9921 -1.4746
O -3.7742 -0.0573 -1.0049
C -3.1962 -1.3506 -2.9516
N -1.8472 -1.2398 -3.5064
O -1.5960 0.1490 -3.7514
C -0.3297 0.1386 1.8873
N -1.2139 1.0879 2.5572
C -0.8898 1.1944 3.9678
C -1.2508 2.4095 1.9568
C 1.1469 0.5678 1.6852
C 1.3735 0.5895 0.1743
N 2.7808 0.5148 -0.1963
C 3.5481 1.5269 0.5160
C 2.9791 0.7104 -1.6272
H 1.8809 -2.3822 -1.6291
H 2.0291 -3.4307 -0.2058
H 2.8855 -1.8656 -0.2560
H -0.3696 -1.1407 -1.9861
H -1.3114 0.6040 0.0143
H -1.4271 -2.2446 1.0590
H -2.7105 -1.0263 1.1516
H -1.7994 -2.4834 -1.2313
H -3.5129 -2.3886 -3.0750
H -3.9003 -0.6845 -3.4475
H -1.8445 -1.6431 -4.4357
H -0.8787 0.3574 -3.1385
H -0.3431 -0.7577 2.5108
H -0.9132 0.2062 4.4254
H 0.1021 1.6364 4.1497
H -1.6303 1.8213 4.4625
H -0.2890 2.9409 2.0179
H -1.9940 3.0079 2.4811
H -1.5507 2.3545 0.9133
H 1.3523 1.5326 2.1450
H 1.8206 -0.1646 2.1304
H 0.9267 1.5150 -0.2367
H 3.5444 1.3357 1.5854
H 4.5791 1.4933 0.1687
H 3.1602 2.5432 0.3392
H 2.4680 -0.0589 -2.1944
H 2.6014 1.6890 -1.9619
H 4.0454 0.6626 -1.8430

CO[C@@]1(O)[C@H](CNC(=O)CNO)[C@H](N(C)C)C[C@@H]1N(C)C, C13H28N4O4

Frequencies (harmonic, cm-1): 21, 37, 44, 67, 74, 76, 103, 112, 131, 142, 157, 183, 201, 215, 242, 251, 253, 266, 268, 279, 294, 302, 316, 331, 340, 354, 366, 370, 410, 428, 459, 478, 490, 506, 528, 540, 560, 573, 612, 628, 656, 693, 719, 730, 784, 857, 869, 887, 903, 952, 964, 982, 1012, 1014, 1037, 1056, 1069, 1070, 1076, 1087, 1090, 1101, 1111, 1114, 1122, 1132, 1144, 1150, 1174, 1181, 1190, 1200, 1205, 1232, 1243, 1248, 1262, 1268, 1286, 1294, 1308, 1317, 1320, 1334, 1346, 1363, 1369, 1395, 1404, 1410, 1440, 1445, 1447, 1456, 1456, 1470, 1471, 1482, 1482, 1496, 1499, 1504, 1504, 1506, 1508, 1513, 1515, 1523, 1525, 1527, 1550, 1568, 1717, 2884, 2932, 2943, 2970, 2975, 2988, 3006, 3025, 3044, 3082, 3083, 3087, 3092, 3092, 3094, 3096, 3108, 3120, 3132, 3135, 3144, 3146, 3152, 3168, 3476, 3517, 3633, 3708
Zero-point energy: 1137.5 kJ/mol
Entropy at 298.15 K (vibrations below 60 cm^-1 counted as 60): 654.4 J/(mol K)
Rotational constants (GHz): 0.432, 0.206, 0.156

49
CO[C@@]1(O)[C@H](CNC(=O)CNO)[C@H](N(C)C)C[C@@H]1N(C)C C13H28N4O4
C -1.0052 1.8213 1.8794
O -0.1988 0.6657 2.0413
C -0.2983 -0.2767 0.9979
O -1.6272 -0.6857 0.8082
C 0.3315 0.2385 -0.3287
C -0.6019 0.0863 -1.5283
N -1.7718 0.9352 -1.3928
C -1.6836 2.2596 -1.6146
O -0.6724 2.7937 -2.0634
C -2.9324 3.0657 -1.3035
N -2.5300 4.3822 -0.8296
O -2.0987 5.1427 -1.9724
C 1.6164 -0.6022 -0.4755
N 2.1143 -0.6633 -1.8403
C 3.2172 -1.6022 -1.9587
C 2.5656 0.6576 -2.2611
C 1.2261 -1.9455 0.1336
C 0.5525 -1.5065 1.4261
N -0.2910 -2.5034 2.0809
C -0.5134 -2.1435 3.4802
C 0.2381 -3.8573 2.0039
H -0.8546 2.4239 2.7698
H -2.0591 1.5531 1.7984
H -0.7123 2.4067 1.0053
H -1.6624 -1.5644 1.2375
H 0.5744 1.2954 -0.2309
H -0.9413 -0.9399 -1.6378
H -0.0869 0.3693 -2.4396
H -2.5011 0.5942 -0.7902
H -3.5443 3.1208 -2.2106
H -3.5101 2.5826 -0.5134
H -3.3626 4.8859 -0.5493
H -1.2494 4.7170 -2.1577
H 2.3894 -0.1577 0.1800
H 3.6074 -1.5642 -2.9739
H 4.0412 -1.3681 -1.2651
H 2.8791 -2.6173 -1.7657
H 1.7518 1.3791 -2.2177
H 2.9208 0.6039 -3.2885
H 3.3882 1.0263 -1.6283
H 0.5179 -2.4573 -0.5233
H 2.0741 -2.6024 0.3128
H 1.3228 -1.1394 2.1169
H -1.2347 -2.8317 3.9173
H 0.4182 -2.1951 4.0593
H -0.8985 -1.1296 3.5432
H 1.2215 -3.9458 2.4852
H 0.3241 -4.1789 0.9701
H -0.4506 -4.5286 2.5136

CN(c1cnnn1P(C)C)[C@@H](Br)C(F)(F)F, C7H11BrF3N4P

Frequencies (harmonic, cm-1): 20, 35, 36, 64, 78, 99, 119, 148, 175, 191, 197, 206, 217, 226, 259, 277, 297, 318, 340, 347, 450, 485, 523, 548, 558, 662, 698, 705, 709, 718, 732, 774, 827, 839, 870, 886, 913, 973, 982, 1004, 1065, 1126, 1132, 1143, 1159, 1189, 1223, 1253, 1273, 1290, 1318, 1322, 1333, 1354, 1432, 1447, 1455, 1468, 1469, 1471, 1484, 1504, 1521, 1599, 3030, 3038, 3041, 3128, 3130, 3133, 3143, 3150, 3158, 3178, 3283
Zero-point energy: 508.1 kJ/mol
Entropy at 298.15 K (vibrations below 60 cm^-1 counted as 60): 568.0 J/(mol K)
Rotational constants (GHz): 0.529, 0.274, 0.232

27
CN(c1cnnn1P(C)C)[C@@H](Br)C(F)(F)F C7H11BrF3N4P
C 1.5838 -2.1130 0.9924
N 0.8715 -0.8679 0.7097
C -0.4225 -1.0709 0.2155
C -1.2661 -2.1479 0.2985
N -2.3969 -1.8610 -0.4049
N -2.2973 -0.6722 -0.9072
N -1.0866 -0.1559 -0.5473
P -0.5072 1.3777 -1.1831
C -0.5258 0.9648 -2.9602
C -2.0609 2.3231 -1.0578
C 0.9831 0.1698 1.6613
Br 0.3008 -0.3045 3.4708
C 2.4017 0.7161 1.8264
F 2.9245 0.9856 0.6313
F 2.3651 1.8504 2.5213
F 3.2331 -0.1164 2.4513
H 1.4517 -2.7745 0.1418
H 2.6410 -1.9088 1.1181
H 1.2045 -2.5971 1.8960
H -1.1362 -3.0836 0.8094
H -0.3332 1.8792 -3.5220
H -1.4847 0.5444 -3.2579
H 0.2720 0.2571 -3.1777
H -1.9125 3.2659 -1.5850
H -2.8976 1.7818 -1.4924
H -2.2727 2.5462 -0.0135
H 0.3674 1.0115 1.3653

C(=N/c1nccnn1)/c1ccccc1, C10H8N4

Frequencies (harmonic, cm-1): 28, 54, 60, 131, 167, 227, 303, 382, 408, 427, 457, 552, 572, 601, 626, 651, 698, 710, 766, 821, 835, 859, 865, 896, 932, 980, 992, 1000, 1011, 1017, 1026, 1050, 1059, 1105, 1109, 1168, 1176, 1204, 1225, 1306, 1328, 1358, 1364, 1426, 1450, 1491, 1533, 1567, 1588, 1630, 1650, 1718, 3114, 3177, 3177, 3188, 3198, 3207, 3213, 3213
Zero-point energy: 436.9 kJ/mol
Entropy at 298.15 K (vibrations below 60 cm^-1 counted as 60): 434.5 J/(mol K)
Rotational constants (GHz): 1.507, 0.469, 0.414

22
C(=N/c1nccnn1)/c1ccccc1 C10H8N4
C 1.6723 1.1164 0.3607
N 0.8753 2.0981 0.5074
C -0.4920 1.9844 0.2850
N -1.2951 2.1565 1.3446
C -2.5850 2.1291 1.0575
C -3.0287 1.9484 -0.2502
N -2.1721 1.7953 -1.2536
N -0.8719 1.8124 -0.9881
C 1.3762 -0.2995 0.0747
C 0.1912 -0.9317 0.4605
C -0.0107 -2.2721 0.1633
C 0.9599 -2.9925 -0.5272
C 2.1470 -2.3740 -0.9024
C 2.3583 -1.0381 -0.5882
H 2.7301 1.3523 0.4560
H -3.2799 2.2558 1.8778
H -4.0770 1.9273 -0.5076
H -0.5600 -0.3900 1.0169
H -0.9250 -2.7574 0.4734
H 0.7943 -4.0342 -0.7617
H 2.9070 -2.9311 -1.4309
H 3.2857 -0.5553 -0.8679

C(=N\c1nccnn1)/c1ccccc1, C10H8N4

Frequencies (harmonic, cm-1): 39, 58, 74, 123, 173, 229, 282, 337, 387, 410, 473, 537, 566, 587, 626, 643, 700, 703, 768, 824, 858, 864, 879, 913, 942, 997, 1000, 1006, 1015, 1017, 1032, 1046, 1066, 1100, 1112, 1174, 1179, 1192, 1245, 1320, 1332, 1353, 1373, 1400, 1454, 1488, 1532, 1573, 1585, 1628, 1652, 1682, 3072, 3176, 3178, 3186, 3198, 3208, 3213, 3213
Zero-point energy: 436.6 kJ/mol
Entropy at 298.15 K (vibrations below 60 cm^-1 counted as 60): 436.0 J/(mol K)
Rotational constants (GHz): 2.818, 0.290, 0.268

22
C(=N\c1nccnn1)/c1ccccc1 C10H8N4
C 0.0700 0.1494 -0.3482
N 0.0681 0.6584 0.8251
C 0.2066 2.0429 0.9161
N 0.8929 2.4921 1.9786
C 0.9817 3.8066 2.0553
C 0.3887 4.6276 1.0967
N -0.2887 4.1183 0.0769
N -0.3886 2.7964 -0.0162
C -0.1365 -1.2802 -0.5701
C -0.1449 -1.7649 -1.8779
C -0.3529 -3.1174 -2.1233
C -0.5496 -3.9885 -1.0588
C -0.5380 -3.5088 0.2511
C -0.3332 -2.1611 0.4980
H 0.2240 0.7696 -1.2337
H 1.5275 4.2219 2.8928
H 0.4484 5.7048 1.1416
H 0.0078 -1.0785 -2.7008
H -0.3622 -3.4882 -3.1380
H -0.7117 -5.0407 -1.2459
H -0.6898 -4.1905 1.0757
H -0.3198 -1.7694 1.5049